Isomers of C7H11F3O2, calculated (isolated molecules, 298.15 K, from a machine-learned potential, ±0.2 kcal/mol)

{"isomer": "C=CCC[C@H](O)[C@@H](O)C(F)(F)F", "enthalpy_above_the_lowest_of_these_kcal_per_mol": 0.0}
{"isomer": "C=CCC[C@H](O)[C@H](O)C(F)(F)F", "enthalpy_above_the_lowest_of_these_kcal_per_mol": 1.1}